Enthalpies of isomers, calculated (gas phase, 298.15 K):

**C12H23N3OS (±1.1 kJ/mol)**

isomer: enthalpy above the lowest of these (kJ/mol)
NN[C@@H]1CCC[C@H]2CS[C@@H]3CCC[C@@H]3N[C@@H]2O1: 0
NN[C@@H]1CCC[C@@H]2CS[C@H]3CCC[C@H]3N[C@@H]2O1: 5
NN[C@@H]1CCC[C@@H]2CS[C@H]3CCC[C@@H]3N[C@H]2O1: 10
NN[C@@H]1CCC[C@@H]2CS[C@@H]3CCC[C@H]3N[C@@H]2O1: 13

**C5H9ClFNO (±1.7 kJ/mol)**

NC(=O)[C@@H](Cl)CCCF: 0
CC(=O)NCC[C@@H](F)Cl: 7
CN(CCl)C(=O)CCF: 48
CN(CCF)C(=O)CCl: 65
CO/C(CCCl)=N/CF: 116
CO/C(CCF)=N/CCl: 124

**C16H15N5O2 (±4 kJ/mol)**

C[C@@H](c1ncccn1)c1ncoc1NC(=O)Nc1ccccc1: 0
N#CNC(=O)c1nnccc1O[C@@H]1CCCCc2cnccc21: 180
C=CN(C(=O)c1ccc2ccccc2c1OCC)c1nnn[nH]1: 198

**C7H13BrN2O2 (±2 kJ/mol)**

COC(=O)N1CC[C@@H](N)[C@H](Br)C1: 0
CC(=O)N[C@@H]1CC[C@@H](Br)NCO1: 32
NC[C@@H]1CC[C@@H]2O[C@H](O)N[C@]12Br: 46
OC[C@@]1(Br)C[C@@H]2NCC[C@@]21NO: 286

**C10H9N3O2 (±3 kJ/mol)**

CC(=O)Nc1ccc2nc(C=O)[nH]c2c1: 0
O=C(Nc1ccncc1)Nc1ccco1: 89
Cc1cc(NC(=O)c2ccco2)cnn1: 184
N#Cc1ccc(/C=N/OC(=O)CN)cc1: 236
O=[N+]([O-])c1cc(Cc2ccccc2)n[nH]1: 385

**C7H12O3 (±0.8 kJ/mol)**

CC(=O)CO/C=C/CCO: 0
CC(=O)CO/C=C\CCO: 4